## Calculated deprotonation enthalpies (isolated molecules, 298.15 K, from a machine-learned potential, ±0.5 kcal/mol)

### CS(=O)(=O)c1cccc(C=CCCO)c1

| ion formed | atom | deprotonation enthalpy (kcal/mol) |
| --- | --- | --- |
| CS(=O)(=O)c1cccc(C=CCC[O-])c1 | O | 355.1 |
| [CH2-]S(=O)(=O)c1cccc(C=CCCO)c1 | C | 358.4 |

### C=C(C)C1COC(=O)C1CC(=O)O

| ion formed | atom | deprotonation enthalpy (kcal/mol) |
| --- | --- | --- |
| C=C(C)C1COC(=O)C1CC(=O)[O-] | O | 335.9 |
| C=C(C)C1COC(=O)[C-]1CC(=O)O | C | 346.3 |
| C=C(C)C1COC(=O)C1[CH-]C(=O)O | C | 356.0 |

### CS(=O)(=O)C1CN1

| ion formed | atom | deprotonation enthalpy (kcal/mol) |
| --- | --- | --- |
| [CH2-]S(=O)(=O)C1CN1 | C | 361.6 |
| CS(=O)(=O)C1C[N-]1 | N | 363.3 |
| CS(=O)(=O)[C-]1CN1 | C | 370.8 |

### NC(=O)c1cnccc1C(=O)O

| ion formed | atom | deprotonation enthalpy (kcal/mol) |
| --- | --- | --- |
| NC(=O)c1cnccc1C(=O)[O-] | O | 320.3 |

### COC(=O)c1cc(N)nc(N)n1

| ion formed | atom | deprotonation enthalpy (kcal/mol) |
| --- | --- | --- |
| COC(=O)c1cc([NH-])nc(N)n1 | N | 350.1 |
| COC(=O)c1cc(N)nc([NH-])n1 | N | 359.0 |